Computed bond dissociation enthalpy by substituent (gas phase, 298.15 K, machine-learned potential, ±0.5 kcal/mol)

{"substituent": "methoxy", "molecule": "CONC(=O)NB(O)O", "product": "CO[NH] + O=[C]NB(O)O", "bond_dissociation_enthalpy_kcal_per_mol": 79.1}
{"substituent": "fluoro", "molecule": "O=C(NF)NB(O)O", "product": "O=[C]NB(O)O + [NH]F", "bond_dissociation_enthalpy_kcal_per_mol": 82.6}
{"substituent": "cyano", "molecule": "N#CNC(=O)NB(O)O", "product": "N#C[NH] + O=[C]NB(O)O", "bond_dissociation_enthalpy_kcal_per_mol": 86.6}
{"substituent": "trifluoromethyl", "molecule": "O=C(NB(O)O)NC(F)(F)F", "product": "O=[C]NB(O)O + [NH]C(F)(F)F", "bond_dissociation_enthalpy_kcal_per_mol": 98.3}
{"substituent": "aminomethyl", "molecule": "NCNC(=O)NB(O)O", "product": "[NH]CN + O=[C]NB(O)O", "bond_dissociation_enthalpy_kcal_per_mol": 98.6}
{"substituent": "isopropyl", "molecule": "CC(C)NC(=O)NB(O)O", "product": "CC(C)[NH] + O=[C]NB(O)O", "bond_dissociation_enthalpy_kcal_per_mol": 98.9}
{"substituent": "H", "molecule": "NC(=O)NB(O)O", "product": "[NH2] + O=[C]NB(O)O", "bond_dissociation_enthalpy_kcal_per_mol": 100.5}